# Electron affinities of radicals (computed, gas phase, 298.15 K, machine-learned potential, ±2 kJ/mol)

radical,anion,electron affinity (kJ/mol)
COC(=O)c1cccc(CC[NH])c1,COC(=O)c1cccc(CC[NH-])c1,109
C#CC1CCCCC1OC([CH2])=O,C#CC1CCCCC1OC([CH2-])=O,188
[CH2]S(=O)C=CC=O,[CH2-]S(=O)C=CC=O,230
CN(C)C1=Nc2ccc(C(C)(C)C)cc2[N]1,CN(C)c1nc2ccc(C(C)(C)C)cc2[n-]1,234
[C]#CC1CCCCC1OC(C)=O,[C-]#CC1CCCCC1OC(C)=O,303